Computed bonds broken and formed (isolated molecules, 298.15 K, bond dissociation enthalpies in kJ/mol, ±2 kJ/mol)

CC(=O)OCC=NCC(C)(C)C + [H][H] -> CC(=O)OCC=N + CC(C)(C)C
Broken: N-C in CC(=O)OCC=NCC(C)(C)C 324.0, H-H in [H][H] 435.4
Formed: N-H in CC(=O)OCC=N 379.4, C-H in CC(C)(C)C 428.9
ΔH = 759.4 - 808.3 = -48.9 kJ/mol

CC(=O)OCC=NCC(C)C + OO -> CC(C)O + CC(=O)OCC=NCO
Broken: C-C in CC(=O)OCC=NCC(C)C 321.8, O-O in OO 209.5
Formed: C-O in CC(C)O 398.9, C-O in CC(=O)OCC=NCO 354.7
ΔH = 531.3 - 753.6 = -222.3 kJ/mol